**Calculated isomers (isolated molecules, 298.15 K)**

C11H6N2O2 (±3 kJ/mol):

{"isomer": "N#Cc1ccc2cccc([N+](=O)[O-])c2c1", "enthalpy_above_the_lowest_of_these_kj_per_mol": 323.4}
{"isomer": "N#Cc1cccc2ccc([N+](=O)[O-])cc12", "enthalpy_above_the_lowest_of_these_kj_per_mol": 306.9}
{"isomer": "N#Cc1ccc2ccc(C(=O)O)nc2c1", "enthalpy_above_the_lowest_of_these_kj_per_mol": 0.0}

C13H12Cl2 (±1 kJ/mol):

{"isomer": "ClC[C@H]1C=C[C@H](c2ccc(Cl)cc2)C=C1", "enthalpy_above_the_lowest_of_these_kj_per_mol": 1.1}
{"isomer": "ClC[C@H]1C=C[C@@H](c2ccc(Cl)cc2)C=C1", "enthalpy_above_the_lowest_of_these_kj_per_mol": 0.0}

C8H16N2 (±0.8 kJ/mol):

{"isomer": "CN(C)[C@@H]1C=CCC[C@@H]1N", "enthalpy_above_the_lowest_of_these_kj_per_mol": 12.7}
{"isomer": "CN(C)[C@@H]1C=CCC[C@H]1N", "enthalpy_above_the_lowest_of_these_kj_per_mol": 0.0}